Calculated interaction energies (isolated molecules, molecules kept rigid in the shapes that they have in contact, zero with the same shapes far apart, machine-learned potential, ±0.4 kJ/mol)

**CC#C/C=C/S and phenol, Oc1ccccc1, C···H**

| distance (Å) | interaction energy (kJ/mol) |
| --- | --- |
| 1.88 | -17.5 |
| 2.08 | -28.5 |
| 2.28 | -31.1 |
| 2.48 | -29.6 |
| 2.68 | -26.4 |
| 2.98 | -20.9 |
| 3.28 | -15.9 |
| 3.78 | -9.8 |
| 4.28 | -5.8 |
| 5.28 | -2.0 |
| 6.28 | -0.6 |
| 8.28 | 0.0 |

**uracil, O=c1cc[nH]c(=O)[nH]1 and sulfur dioxide, O=S=O, O···S**

| distance (Å) | interaction energy (kJ/mol) |
| --- | --- |
| 2.29 | -17.8 |
| 2.49 | -32.4 |
| 2.69 | -35.9 |
| 2.89 | -33.8 |
| 3.09 | -29.7 |
| 3.39 | -22.7 |
| 3.69 | -16.8 |
| 4.19 | -10.0 |
| 4.69 | -6.2 |
| 5.69 | -2.7 |
| 6.69 | -1.4 |
| 8.69 | -0.5 |

**C#CCC1C=C1 and dimethyl ether, COC, C···O**

| distance (Å) | interaction energy (kJ/mol) |
| --- | --- |
| 2.84 | -6.0 |
| 3.04 | -13.7 |
| 3.24 | -15.4 |
| 3.44 | -14.5 |
| 3.64 | -12.6 |
| 3.94 | -9.6 |
| 4.24 | -7.1 |
| 4.74 | -4.2 |
| 5.24 | -2.6 |
| 6.24 | -1.0 |
| 7.24 | -0.5 |
| 9.24 | -0.2 |

**C#CCC(=O)S and fluoroform, FC(F)F, O···C**

| distance (Å) | interaction energy (kJ/mol) |
| --- | --- |
| 2.64 | -7.2 |
| 2.84 | -16.3 |
| 3.04 | -18.3 |
| 3.24 | -17.2 |
| 3.44 | -15.0 |
| 3.74 | -11.6 |
| 4.04 | -8.7 |
| 4.54 | -5.5 |
| 5.04 | -3.5 |
| 6.04 | -1.7 |
| 7.04 | -0.9 |
| 9.04 | -0.4 |